A molecule relaxed and distorted, calculated positions (bohr). Atoms in the order of the SMILES, hydrogens last

CP(C)/N=C\C=C\C1CC1

0.0914 hartree higher:
atom x y z
C1 -4.267 -1.489 1.515
P2 -1.951 -3.839 0.891
C3 -3.326 -6.627 2.816
N4 0.583 -3.198 2.847
C5 2.009 -1.339 2.347
C6 1.964 0.116 0.251
C7 3.675 2.303 -0.058
C8 3.586 3.916 -2.076
C9 2.288 3.459 -4.709
C10 1.408 5.621 -2.798
H11 -5.972 -2.243 0.982
H12 -4.691 -1.365 3.613
H13 -3.659 0.335 0.640
H14 -5.053 -7.420 2.012
H15 -3.713 -5.736 4.614
H16 -1.963 -8.037 2.827
H17 3.561 -1.125 3.862
H18 0.604 -0.156 -1.355
H19 4.941 2.515 1.350
H20 5.170 5.335 -2.154
H21 1.505 1.663 -4.879
H22 3.412 4.206 -6.245
H23 -0.229 4.927 -1.732
H24 1.202 7.345 -3.705

Relaxed:
atom x y z
C1 -4.243 -1.555 1.469
P2 -1.932 -4.063 0.814
C3 -3.310 -6.553 2.765
N4 0.447 -3.173 2.870
C5 1.919 -1.323 2.364
C6 1.898 0.302 0.138
C7 3.462 2.290 -0.045
C8 3.589 4.098 -2.159
C9 2.310 3.563 -4.640
C10 1.216 5.518 -2.922
H11 -6.069 -2.105 0.692
H12 -4.427 -1.249 3.498
H13 -3.661 0.204 0.572
H14 -5.049 -7.222 1.884
H15 -3.708 -5.874 4.668
H16 -1.990 -8.126 2.873
H17 3.393 -0.893 3.744
H18 0.605 -0.178 -1.377
H19 4.724 2.655 1.531
H20 5.317 5.181 -2.256
H21 1.327 1.786 -4.829
H22 3.264 4.197 -6.326
H23 -0.479 5.035 -1.892
H24 1.404 7.481 -3.437